Distorted molecules: computed positions (Å), relaxed positions (Å), forces (kcal/mol/Å, ±0.2) and work on the way back, half of force times distance (kcal/mol); atoms in the order of the SMILES, hydrogens last

[SiH3][C@H]1C=CCOO1:

atom  x (Å)   y (Å)   z (Å)   x0 (Å)  y0 (Å)  z0 (Å)  Fx (kcal/mol/Å)  Fy (kcal/mol/Å)  Fz (kcal/mol/Å)  work (kcal/mol)
Si1   -0.572  -2.172  -0.691  -0.589  -2.155  -0.696  -24.2            7.0              -8.9             0.3
C2    -0.725  -0.311  -0.397  -0.740  -0.286  -0.407  -25.1            25.2             -22.8            0.6
C3    -0.381  0.070   0.984   -0.362  0.083   0.994   52.9             50.9             -4.0             0.8
C4    0.549   1.041   1.239   0.540   1.040   1.211   -38.5            -28.7            -49.4            0.9
C5    1.051   1.855   0.068   1.062   1.848   0.064   -15.4            -4.3             -13.3            0.0
O6    0.236   1.711   -1.140  0.225   1.720   -1.069  6.0              1.4              37.8             1.3
O7    0.158   0.288   -1.350  0.162   0.280   -1.340  4.4              -19.7            -4.1             0.1
H8    -1.500  -2.809  0.259   -1.523  -2.806  0.244   -0.2             -1.1             1.1              0.0
H9    0.764   -2.584  -0.448  0.790   -2.587  -0.415  23.6             -7.4             5.3              0.4
H10   -0.971  -2.501  -2.074  -0.965  -2.486  -2.081  0.1              0.3              1.3              0.0
H11   -1.769  0.054   -0.648  -1.768  0.027   -0.630  17.6             -13.6            7.3              0.3
H12   -0.813  -0.427  1.784   -0.819  -0.460  1.811   -19.9            -23.6            30.4             0.9
H13   0.872   1.263   2.221   0.879   1.281   2.208   5.7              6.1              17.1             0.0
H14   2.066   1.605   -0.197  2.093   1.587   -0.190  10.6             -0.4             -0.3             0.1
H15   0.964   2.912   0.273   1.019   2.914   0.295   2.3              8.1              2.5              0.1

Sum of the work: 5.7 kcal/mol. Energy above the relaxed shape: 5.7 kcal/mol

OB(O)/C=C\C=C/Cc1ccccc1:

atom  x (Å)   y (Å)   z (Å)   x0 (Å)  y0 (Å)  z0 (Å)  Fx (kcal/mol/Å)  Fy (kcal/mol/Å)  Fz (kcal/mol/Å)  work (kcal/mol)
O1    -2.560  -1.131  -4.583  -2.581  -0.952  -4.447  -55.7            25.7             98.4             9.6
B2    -1.415  -1.032  -3.677  -1.501  -1.010  -3.605  -211.0           -21.5            130.9            13.5
O3    -0.291  -1.030  -4.153  -0.269  -1.009  -4.191  131.3            20.8             -162.9           4.8
C4    -1.652  -1.114  -1.966  -1.686  -1.079  -2.061  40.3             14.7             -65.1            2.7
C5    -0.680  -1.078  -0.963  -0.737  -1.086  -1.100  148.5            59.1             -397.8           22.8
C6    0.733   -0.746  -1.203  0.697   -1.016  -1.315  -78.2            -44.5            -188.9           18.0
C7    1.601   -1.098  -0.360  1.600   -1.024  -0.320  24.0             24.5             132.0            3.5
C8    1.085   -1.020  1.124   1.285   -1.122  1.151   145.7            -70.5            18.4             18.4
C9    0.796   0.211   1.788   0.859   0.192   1.765   -44.6            105.6            31.6             -2.8
C10   1.581   1.406   1.628   1.633   1.343   1.601   112.6            -115.4           -84.6            7.7
C11   1.391   2.596   2.095   1.242   2.548   2.168   -210.9           -39.2            134.5            21.6
C12   0.074   2.657   3.084   0.065   2.626   2.909   72.5             87.1             -79.7            5.3
C13   -0.696  1.532   3.077   -0.712  1.488   3.077   -151.0           254.6            190.4            -4.4
C14   -0.403  0.484   2.605   -0.316  0.281   2.508   142.2            -425.0           -208.6           59.4
H15   -3.486  -0.985  -3.961  -3.419  -0.950  -3.985  94.2             -16.2            -65.6            3.7
H16   -0.575  -0.881  -5.158  -0.345  -0.964  -5.147  40.5             -13.7            54.4             5.5
H17   -2.712  -1.110  -1.713  -2.710  -1.124  -1.697  6.0              -11.4            13.4             0.2
H18   -1.171  -1.124  -0.284  -1.062  -1.131  -0.066  -196.2           -20.2            372.0            29.9
H19   1.037   -0.840  -2.527  1.041   -0.940  -2.336  -20.2            16.3             101.4            8.8
H20   2.606   -1.167  -0.558  2.647   -0.941  -0.589  50.0             -2.6             -5.9             0.8
H21   0.490   -1.861  1.286   0.500   -1.859  1.322   -38.3            -19.0            12.0             0.0
H22   2.215   -1.539  1.860   2.170   -1.489  1.674   -65.0            31.4             -43.5            6.3
H23   2.652   1.280   1.071   2.544   1.294   1.019   -59.4            0.5              20.5             2.7
H24   1.860   3.429   2.177   1.852   3.430   2.030   83.6             109.9            -8.6             0.4
H25   -0.239  3.765   3.345   -0.242  3.564   3.345   10.7             -63.0            -0.9             6.3
H26   -1.650  1.322   3.673   -1.629  1.536   3.648   22.4             41.9             -8.7             4.8
H27   -0.922  -0.611  2.649   -0.926  -0.604  2.642   5.9              70.1             11.0             0.2

Sum of the work: 249.7 kcal/mol. Energy above the relaxed shape: 263.8 kcal/mol